Bonds broken and formed (computed, gas phase, 298.15 K, bond dissociation enthalpies in kJ/mol, machine-learned potential, ±2 kJ/mol)

CC(=O)c1c[nH]c2ccccc12 + ClCl -> CC(=O)c1c[nH]c2cc(Cl)ccc12 + Cl; broken C-H in CC(=O)c1c[nH]c2ccccc12 472.5, Cl-Cl in ClCl 242.0; formed C-Cl in CC(=O)c1c[nH]c2cc(Cl)ccc12 406.1, H-Cl in Cl 431.1; ΔH 714.5 - 837.2 = -122.7 kJ/mol